## Calculated bonds broken and formed (gas phase, 298.15 K, bond dissociation enthalpies in kcal/mol, from a machine-learned potential, ±0.6 kcal/mol)

CSN1CCC(NC(C)=O)CC1 + Cl (hydrogen chloride) -> CC(=O)Cl (acetyl chloride) + CSN1CCC(N)CC1: ΔH 17.1 kcal/mol
  broken: C-N in CSN1CCC(NC(C)=O)CC1 97.1, Cl-H in Cl (hydrogen chloride) 103.0
  formed: C-Cl in CC(=O)Cl (acetyl chloride) 84.2, N-H in CSN1CCC(N)CC1 98.8

CSN1CCC(OC(C)=O)CC1 + CCl (chloromethane) -> COC(C)=O (methyl acetate) + CSN1CCC(Cl)CC1: ΔH 1.2 kcal/mol
  broken: O-C in CSN1CCC(OC(C)=O)CC1 90.8, C-Cl in CCl (chloromethane) 83.6
  formed: O-C in COC(C)=O (methyl acetate) 87.2, C-Cl in CSN1CCC(Cl)CC1 86.0